**Heats of reaction, calculated (gas phase, 298.15 K, from a machine-learned potential, ±3 kJ/mol)**

reaction: type; reaction enthalpy (kJ/mol)
- O=C1C=CCC(F)C1 + CN (methylamine) ⇌ CN=C1C=CCC(F)C1 + O (water): imine formation with methylamine; -5